**Binding of pairs of molecules, calculated (gas phase, best geometry found, against the relaxed molecules far apart, from a machine-learned potential, ±0.4 kJ/mol)**

| pair | energy gained on contact (kJ/mol) | closest contact |
| --- | --- | --- |
| CSBCC=O with CF | 14 | H···F 2.53 Å |
| OC(O)CCF with Br | 27 | O···H 1.83 Å |
| CS/C=C/CN with CS | 24 | H···H 2.76 Å |
| COCC[SiH3] with NC=O | 35 | O···H 1.92 Å |
| ON1C=CCC1 with CC(C)=O | 34 | H···O 1.92 Å |
| CN1CC1 with c1ccoc1 | 17 | N···H 2.34 Å |